Calculated proton affinities (gas phase, 298.15 K, ±0.02 eV)

**CSC(C)=C=O**

| ion formed | atom | proton affinity (eV) |
| --- | --- | --- |
| C[SH+]C(C)=C=O | S | 8.472 |

**CSCC=C=O**

| ion formed | atom | proton affinity (eV) |
| --- | --- | --- |
| C[SH+]CC=C=O | S | 8.636 |
| CSCC=C=[OH+] | O | 7.074 |

**C[Si](C)(C)CC(Br)=C=O**

| ion formed | atom | proton affinity (eV) |
| --- | --- | --- |
| C[Si](C)(C)CC(Br)=C=[OH+] | O | 7.359 |

**C[Si](C)(C)CC=C=O**

| ion formed | atom | proton affinity (eV) |
| --- | --- | --- |
| C[Si](C)(C)CC=C=[OH+] | O | 7.431 |

**Cc1ccc(C(=C=O)CC2CC2)cc1**

| ion formed | atom | proton affinity (eV) |
| --- | --- | --- |
| Cc1ccc(C(=C=[OH+])CC2CC2)cc1 | O | 7.651 |

**Cc1ccc(C(=C=O)CS(C)=O)cc1**

| ion formed | atom | proton affinity (eV) |
| --- | --- | --- |
| Cc1ccc(C(=C=O)CS(C)=[OH+])cc1 | O | 9.398 |